Calculated electron affinities of radicals (gas phase, 298.15 K, ±0.5 kcal/mol)

radical: anion; electron affinity (kcal/mol)
[C]#Cc1ccccc1F: [C-]#Cc1ccccc1F; 76.2